**Reaction enthalpies from bond strengths, calculated (isolated molecules, 298.15 K, bond dissociation enthalpies in kJ/mol, ±2 kJ/mol)**

CC(C)C1CCC(Cl)C1 + C (methane) → CC(C)C1CC(C)C(Cl)C1 + [H][H] (hydrogen): ΔH 44.4 kJ/mol
  broken: C-H in CC(C)C1CCC(Cl)C1 399.1, C-H in C (methane) 438.0
  formed: C-C in CC(C)C1CC(C)C(Cl)C1 357.3, H-H in [H][H] (hydrogen) 435.4